Computed reaction enthalpies from bond strengths (isolated molecules, 298.15 K, bond dissociation enthalpies in kJ/mol, ±1.9 kJ/mol)

CN(C)CSCN(C)C + chloromethane, CCl -> trimethylamine, CN(C)C + CN(C)CSCCl
Broken: N-C in CN(C)CSCN(C)C 305, C-Cl in chloromethane, CCl 350
Formed: N-C in trimethylamine, CN(C)C 330, C-Cl in CN(C)CSCCl 320
ΔH = 655 - 650 = 5 kJ/mol

SCC=CCBr + hydrogen chloride, Cl -> SCC=CC(Cl)Br + hydrogen, [H][H]
Broken: C-H in SCC=CCBr 358, Cl-H in hydrogen chloride, Cl 431
Formed: C-Cl in SCC=CC(Cl)Br 277, H-H in hydrogen, [H][H] 435
ΔH = 789 - 712 = 77 kJ/mol

Nc1c[nH]c(O)n1 + hydrogen fluoride, F -> NF + Oc1ncc[nH]1
Broken: N-C in Nc1c[nH]c(O)n1 454, F-H in hydrogen fluoride, F 570
Formed: N-F in NF 292, C-H in Oc1ncc[nH]1 494
ΔH = 1024 - 786 = 238 kJ/mol

C=CC(N=C=O)N(C)C + hydrogen bromide, Br -> C=CC(Br)N=C=O + dimethylamine, CNC
Broken: C-N in C=CC(N=C=O)N(C)C 269, Br-H in hydrogen bromide, Br 365
Formed: C-Br in C=CC(Br)N=C=O 209, N-H in dimethylamine, CNC 393
ΔH = 634 - 602 = 32 kJ/mol

CCOCOC(C)=O + hydrogen, [H][H] -> CC(=O)OCO + ethane, CC
Broken: O-C in CCOCOC(C)=O 355, H-H in hydrogen, [H][H] 435
Formed: O-H in CC(=O)OCO 450, C-H in ethane, CC 423
ΔH = 790 - 873 = -83 kJ/mol